## Conformers, computed (gas phase, atoms numbered as in the SMILES, hydrogens last, machine-learned potential, ±0.4 kJ/mol)

### N#CCCc1ccco1

| conformer | shape | energy above the lowest (kJ/mol) |
| --- | --- | --- |
| 1 | C2-C3-C4-C5 -179°; C3-C4-C5-C6 -116° | 0.00 |
| 2 | C2-C3-C4-C5 65°; C3-C4-C5-C6 -111° | 0.66 |
| 3 | C2-C3-C4-C5 -65°; C3-C4-C5-C6 -96° | 5.97 |

16
N#CCCc1ccco1 conformer 1, 0.00 kJ/mol
N 4.254 0.094 0.931
C 3.147 0.349 0.717
C 1.739 0.633 0.444
C 0.950 -0.652 0.156
C -0.473 -0.359 -0.139
C -1.639 -0.662 0.483
C -2.683 -0.072 -0.304
C -2.068 0.545 -1.338
O -0.718 0.385 -1.257
H 1.314 1.151 1.302
H 1.679 1.307 -0.410
H 0.998 -1.317 1.016
H 1.408 -1.171 -0.687
H -1.743 -1.238 1.385
H -3.742 -0.107 -0.122
H -2.423 1.112 -2.178

16
N#CCCc1ccco1 conformer 2, 0.66 kJ/mol
N 2.955 0.902 -0.950
C 1.925 1.367 -0.707
C 0.605 1.936 -0.435
C -0.521 0.983 -0.864
C -0.536 -0.273 -0.074
C -0.267 -1.568 -0.369
C -0.428 -2.302 0.852
C -0.777 -1.393 1.791
O -0.848 -0.146 1.248
H 0.529 2.147 0.630
H 0.523 2.882 -0.970
H -0.409 0.730 -1.917
H -1.470 1.505 -0.745
H 0.019 -1.950 -1.333
H -0.298 -3.358 1.004
H -1.002 -1.462 2.839

16
N#CCCc1ccco1 conformer 3, 5.97 kJ/mol
N -1.515 -1.665 -2.409
C -0.814 -1.824 -1.504
C 0.067 -2.042 -0.356
C -0.240 -1.106 0.824
C 0.006 0.327 0.521
C 1.057 1.157 0.741
C 0.706 2.417 0.156
C -0.530 2.250 -0.371
O -0.975 0.984 -0.158
H -0.042 -3.080 -0.044
H 1.096 -1.900 -0.683
H 0.399 -1.396 1.656
H -1.275 -1.242 1.137
H 1.966 0.904 1.258
H 1.293 3.317 0.134
H -1.201 2.899 -0.901

### N#Cc1ccc(CCC(F)(F)F)cc1

| conformer | shape | energy above the lowest (kJ/mol) |
| --- | --- | --- |
| 1 | C5-C6-C7-C8 -89°; C6-C7-C8-C9 179°; C7-C8-C9-F10 180° | 0.00 |
| 2 | C5-C6-C7-C8 -74°; C6-C7-C8-C9 -71°; C7-C8-C9-F10 -174° | 4.13 |

### N#Cc1ccc(CCC(F)F)cc1

| conformer | shape | energy above the lowest (kJ/mol) |
| --- | --- | --- |
| 1 | C5-C6-C7-C8 75°; C6-C7-C8-C9 62°; C7-C8-C9-F10 60° | 0.00 |
| 2 | C5-C6-C7-C8 -89°; C6-C7-C8-C9 -180°; C7-C8-C9-F10 -59° | 0.47 |
| 3 | C5-C6-C7-C8 -77°; C6-C7-C8-C9 -74°; C7-C8-C9-F10 -53° | 5.95 |

### N#Cc1ccc(CCCO)cc1

| conformer | shape | energy above the lowest (kJ/mol) |
| --- | --- | --- |
| 1 | C5-C6-C7-C8 -99°; C6-C7-C8-C9 60°; C7-C8-C9-O10 57°; C8-C9-O10-H21 178° | 0.00 |
| 2 | C5-C6-C7-C8 -94°; C6-C7-C8-C9 61°; C7-C8-C9-O10 56°; C8-C9-O10-H21 70° | 1.49 |
| 3 | C5-C6-C7-C8 -92°; C6-C7-C8-C9 179°; C7-C8-C9-O10 62°; C8-C9-O10-H21 180° | 2.80 |
| 4 | C5-C6-C7-C8 -88°; C6-C7-C8-C9 -179°; C7-C8-C9-O10 61°; C8-C9-O10-H21 70° | 4.55 |
| 5 | C5-C6-C7-C8 -69°; C6-C7-C8-C9 -63°; C7-C8-C9-O10 -178°; C8-C9-O10-H21 -175° | 5.96 |

### N#Cc1ccc(CC[N+](=O)[O-])cc1

| conformer | shape | energy above the lowest (kJ/mol) |
| --- | --- | --- |
| 1 | C5-C6-C7-C8 -93°; C6-C7-C8-N9 62°; C7-C8-N9-O10 -128° | 0.00 |
| 2 | C5-C6-C7-C8 -89°; C6-C7-C8-N9 -180°; C7-C8-N9-O10 -90° | 2.86 |

### N#Cc1ccc(CCc2ccccc2)cc1

| conformer | shape | energy above the lowest (kJ/mol) |
| --- | --- | --- |
| 1 | C5-C6-C7-C8 -86°; C6-C7-C8-C9 -64°; C7-C8-C9-C10 -80° | 0.00 |
| 2 | C5-C6-C7-C8 82°; C6-C7-C8-C9 57°; C7-C8-C9-C10 80° | 0.30 |
| 3 | C5-C6-C7-C8 89°; C6-C7-C8-C9 -180°; C7-C8-C9-C10 -89° | 3.82 |